# Enthalpies of homolysis of CC(N)CCS(C)(=O)=O (calculated, isolated molecules, 298.15 K, ±0.5 kcal/mol)

bond,radicals formed,enthalpy of homolysis (kcal/mol)
C-C,[CH3] (methyl radical) + CS(=O)(=O)CC[CH]N,83.7
C-N,C[CH]CCS(C)(=O)=O + [NH2] (amino radical),87.9
C-C,C[CH]N + [CH2]CS(C)(=O)=O,83.3
C-C,[CH2]C(C)N + [CH2]S(C)(=O)=O,94.8
C-S,[CH2]CC(C)N + C[S](=O)=O,73.2
C-S,CC(N)CC[S](=O)=O + [CH3] (methyl radical),71.4
C-H,[CH2]C(N)CCS(C)(=O)=O + [H] (hydrogen atom),102.6
C-H,C[C](N)CCS(C)(=O)=O + [H] (hydrogen atom),91.9
N-H,CC([NH])CCS(C)(=O)=O + [H] (hydrogen atom),101.2
C-H,CC(N)[CH]CS(C)(=O)=O + [H] (hydrogen atom),97.8
C-H,CC(N)C[CH]S(C)(=O)=O + [H] (hydrogen atom),99.3
C-H,[CH2]S(=O)(=O)CCC(C)N + [H] (hydrogen atom),105.2